Calculated reaction enthalpies from bond strengths (gas phase, 298.15 K, bond dissociation enthalpies in kJ/mol, ±2 kJ/mol)

COC(=O)c1cc(F)on1 + N -> COC(=O)c1cc(N)on1 + F
Broken: C-F in COC(=O)c1cc(F)on1 541.2, N-H in N 448.6
Formed: C-N in COC(=O)c1cc(N)on1 474.5, F-H in F 570.3
ΔH = 989.8 - 1044.8 = -55.0 kJ/mol